# Computed deprotonation enthalpies of O=CCC#CCCc1ccccc1 (isolated molecules, 298.15 K, from a machine-learned potential, ±0.6 kcal/mol)

ion formed             atom  deprotonation enthalpy (kcal/mol)
O=C[CH-]C#CCCc1ccccc1  C     345.8